Reaction enthalpies from bond strengths (computed, isolated molecules, 298.15 K, bond dissociation enthalpies in kcal/mol, machine-learned potential, ±0.6 kcal/mol):

C=CCC(C=C)OCC=CCCl + Cl → ClC=CCCl + C=CCC(C=C)OC
Broken: C-C in C=CCC(C=C)OCC=CCCl 97.9, Cl-H in Cl 103.0
Formed: C-Cl in ClC=CCCl 95.1, C-H in C=CCC(C=C)OC 95.9
ΔH = 200.9 - 191.0 = 9.9 kcal/mol